**Computed acidities (isolated molecules, 298.15 K, ±0.02 eV)**

O=C(CC1CO1)NCCO:

ion formed	atom	deprotonation enthalpy (eV)
O=C(CC1CO1)[N-]CCO	N	15.174
O=C(CC1CO1)NCC[O-]	O	15.691

O=C(CCCO)NCCc1ccccc1:

ion formed	atom	deprotonation enthalpy (eV)
O=C(CCCO)[N-]CCc1ccccc1	N	15.139
O=C([CH-]CCO)NCCc1ccccc1	C	15.771

O=C(CCCl)NCC1CO1:

ion formed	atom	deprotonation enthalpy (eV)
O=C(CCCl)[N-]CC1CO1	N	15.124